Bond lengths and angles of Cc1nc(OC(=O)[C@H]2CC[C@@H](/C=N/O)CC2)c(O)cc1N, computed (gas phase, atoms numbered as in the SMILES, hydrogens last)

bond,length (Å)
C1-C2,1.498
C2:N3,1.332
N3:C4,1.315
C4-O5,1.400
O5-C6,1.340
C6=O7,1.212
C6-C8,1.512
C8-C9,1.534
C9-C10,1.524
C10-C11,1.524
C11-C12,1.495
C12=N13,1.272
N13-O14,1.406
C11-C15,1.533
C15-C16,1.526
C4:C17,1.394
C17-O18,1.354
C17:C19,1.388
C19:C20,1.389
C20-N21,1.395
C20:C2,1.403
C16-C8,1.527
C1-H22,1.091
C1-H23,1.085
C1-H24,1.093
C8-H25,1.094
C9-H26,1.093
C9-H27,1.088
C10-H28,1.094
C10-H29,1.089
C11-H30,1.098
C12-H31,1.089
O14-H32,0.959
C15-H33,1.092
C15-H34,1.092
C16-H35,1.093
C16-H36,1.089
O18-H37,0.971
C19-H38,1.082
N21-H39,1.006
N21-H40,1.006

angle,value (degrees)
C1-C2-N3,117.9
C1-C2-C20,121.0
N3-C2-C20,121.2
C2-N3-C4,119.9
N3-C4-O5,112.7
N3-C4-C17,123.8
O5-C4-C17,123.3
C4-O5-C6,121.5
O5-C6-O7,123.8
O5-C6-C8,110.9
O7-C6-C8,125.3
C6-C8-C9,111.4
C6-C8-C16,111.2
C9-C8-C16,110.9